**Computed electron affinities of radicals (gas phase, 298.15 K, ±0.5 kcal/mol)**

radical,anion,electron affinity (kcal/mol)
CC(C)[CH]C(=O)C=CN(C)C,CC(C)[CH-]C(=O)C=CN(C)C,38.5
[O]C(=O)NOC(F)(F)F,O=C([O-])NOC(F)(F)F,98.2
O=C(O)[N]OC(F)(F)F,O=C(O)[N-]OC(F)(F)F,76.3
[CH2]C(=O)OCN=CCF,[CH2-]C(=O)OCN=CCF,47.0
C=NC(=O)[CH]C#N,C=NC(=O)[CH-]C#N,71.0